**Computed deprotonation enthalpies (isolated molecules, 298.15 K, machine-learned potential, ±0.5 kcal/mol)**

**COc1c(C)cccc1OC(C)=O**

ion formed	atom	deprotonation enthalpy (kcal/mol)
[CH2-]C(=O)Oc1cccc(C)c1OC	C	361.7

**C#CC1COC(C(C)(C)C)C1**

ion formed	atom	deprotonation enthalpy (kcal/mol)
[C-]#CC1COC(C(C)(C)C)C1	C	375.3

**COC(=O)CC(=O)NCO**

ion formed	atom	deprotonation enthalpy (kcal/mol)
COC(=O)[CH-]C(=O)NCO	C	339.4
COC(=O)CC(=O)[N-]CO	N	349.3
COC(=O)CC(=O)NC[O-]	O	360.1

**N#CC1CCCCC1C(=O)O**

ion formed	atom	deprotonation enthalpy (kcal/mol)
N#CC1CCCCC1C(=O)[O-]	O	332.4
N#CC1CCCC[C-]1C(=O)O	C	355.7
N#C[C-]1CCCCC1C(=O)O	C	363.5

**COCC(O)CO**

ion formed	atom	deprotonation enthalpy (kcal/mol)
COCC(O)C[O-]	O	362.6
COCC([O-])CO	O	362.7

**CS(=O)(=O)OCCc1ccccc1**

ion formed	atom	deprotonation enthalpy (kcal/mol)
[CH2-]S(=O)(=O)OCCc1ccccc1	C	361.2

**CSc1ccncc1N**

ion formed	atom	deprotonation enthalpy (kcal/mol)
CSc1ccncc1[NH-]	N	356.6